# Geometry and vibrations of NCc1ccnc(S(=O)(=O)Nc2snc3nnnc(Cl)c23)n1, C9H7ClN8O2S2, computed (isolated molecules, Å, at the energy minimum)

29
NCc1ccnc(S(=O)(=O)Nc2snc3nnnc(Cl)c23)n1
N 2.9089 -1.4976 -1.9016
O -0.1275 -0.4141 3.9734
H -3.7199 0.4756 -0.8591
Cl 1.9859 -2.6475 0.2180
C 2.4796 0.0161 -0.1218
C -2.9486 0.4959 -0.1059
O 0.5646 1.8786 3.2664
H -2.2178 -0.1513 -3.0771
H -1.6707 -2.2015 -1.0844
N -2.0975 1.3057 1.9749
N 3.3942 0.7697 -2.2546
H -0.5031 -1.0647 -1.7182
H -2.5454 -1.7392 -3.1244
C 2.0466 0.5597 1.0831
C -1.0607 0.5284 1.7160
S 0.2243 0.5300 2.9746
N -0.8402 -0.2593 0.6782
N 2.9031 2.2827 -0.5244
C 2.9465 1.0410 -0.9828
N 3.3670 -0.4293 -2.6816
S 2.2871 2.2495 0.9878
C -3.0525 1.2728 1.0398
C -1.5551 -1.1749 -1.4362
N 1.5214 -0.1157 2.1725
H 1.4286 -1.1151 2.0277
C 2.5073 -1.2746 -0.6934
H -3.9198 1.8929 1.2207
N -2.5039 -0.9388 -2.5112
C -1.8024 -0.2750 -0.2565

Frequencies (harmonic, cm-1): 15, 20, 23, 59, 66, 96, 124, 128, 166, 169, 183, 218, 225, 248, 256, 275, 284, 294, 331, 378, 407, 437, 465, 491, 507, 513, 547, 566, 583, 598, 613, 617, 628, 659, 701, 732, 772, 790, 802, 838, 850, 856, 872, 886, 898, 977, 994, 1007, 1022, 1032, 1106, 1111, 1176, 1185, 1193, 1218, 1263, 1289, 1305, 1334, 1350, 1381, 1384, 1414, 1434, 1451, 1479, 1488, 1493, 1522, 1586, 1592, 1627, 1672, 3012, 3076, 3193, 3235, 3521, 3522, 3610
Zero-point energy: 116.4 kcal/mol
Entropy at 298.15 K (vibrations below 60 cm^-1 counted as 60): 596.4 J/(mol K)
Rotational constants (GHz): 0.293, 0.219, 0.175